Bonds broken and formed, computed (isolated molecules, 298.15 K, bond dissociation enthalpies in kcal/mol, ±0.5 kcal/mol):

3-allylpyridine (C=CCc1cccnc1) + hydrogen chloride (Cl) → C=CCCl + pyridine (c1ccncc1)
Broken: C-C in 3-allylpyridine (C=CCc1cccnc1) 88.8, Cl-H in hydrogen chloride (Cl) 103.0
Formed: C-Cl in C=CCCl 69.4, C-H in pyridine (c1ccncc1) 113.1
ΔH = 191.8 - 182.5 = 9.3 kcal/mol

C=Cc1cccnc1C#N + water (O) → C=C(O)c1cccnc1C#N + hydrogen ([H][H])
Broken: C-H in C=Cc1cccnc1C#N 103.1, O-H in water (O) 118.6
Formed: C-O in C=C(O)c1cccnc1C#N 100.2, H-H in hydrogen ([H][H]) 104.1
ΔH = 221.7 - 204.3 = 17.4 kcal/mol